**Tautomers, computed (gas phase, 298.15 K, machine-learned potential, ±0.5 kcal/mol)**

{"tautomer_a": "C=C(O)Nc1cc(-c2ccc(F)cc2)no1", "tautomer_b": "CC(=O)Nc1cc(-c2ccc(F)cc2)no1", "delta_h_a_to_b_kcal_per_mol": -23.7, "delta_g_a_to_b_kcal_per_mol": -24.1}
{"tautomer_a": "C=C(O)N=c1cc(-c2ccc(F)cc2)[nH]o1", "tautomer_b": "CC(=O)Nc1cc(-c2ccc(F)cc2)no1", "delta_h_a_to_b_kcal_per_mol": -38.8, "delta_g_a_to_b_kcal_per_mol": -39.7}
{"tautomer_a": "CC(=O)N=C1CC(c2ccc(F)cc2)=NO1", "tautomer_b": "CC(=O)Nc1cc(-c2ccc(F)cc2)no1", "delta_h_a_to_b_kcal_per_mol": -13.6, "delta_g_a_to_b_kcal_per_mol": -14.2}
{"tautomer_a": "CC(=O)N=c1cc(-c2ccc(F)cc2)[nH]o1", "tautomer_b": "CC(=O)Nc1cc(-c2ccc(F)cc2)no1", "delta_h_a_to_b_kcal_per_mol": -20.0, "delta_g_a_to_b_kcal_per_mol": -20.5}
{"tautomer_a": "C#CC1=CSCC1=S", "tautomer_b": "C#Cc1cscc1S", "delta_h_a_to_b_kcal_per_mol": -10.8, "delta_g_a_to_b_kcal_per_mol": -11.1}
{"tautomer_a": "COC=C(O)OC(O)=CC1CO1", "tautomer_b": "COCC(=O)OC(=O)CC1CO1", "delta_h_a_to_b_kcal_per_mol": -36.7, "delta_g_a_to_b_kcal_per_mol": -36.9}
{"tautomer_a": "COCC(=O)OC(O)=CC1CO1", "tautomer_b": "COCC(=O)OC(=O)CC1CO1", "delta_h_a_to_b_kcal_per_mol": -14.2, "delta_g_a_to_b_kcal_per_mol": -14.4}
{"tautomer_a": "COC=C(O)OC(=O)CC1CO1", "tautomer_b": "COCC(=O)OC(=O)CC1CO1", "delta_h_a_to_b_kcal_per_mol": -18.1, "delta_g_a_to_b_kcal_per_mol": -17.6}
{"tautomer_a": "[N-]=[N+]=CC(O)=COC(F)(F)F", "tautomer_b": "[N-]=[N+]=CC(=O)COC(F)(F)F", "delta_h_a_to_b_kcal_per_mol": -13.7, "delta_g_a_to_b_kcal_per_mol": -13.1}
{"tautomer_a": "C=C(O)NCOCC", "tautomer_b": "CCOCNC(C)=O", "delta_h_a_to_b_kcal_per_mol": -24.5, "delta_g_a_to_b_kcal_per_mol": -24.9}
{"tautomer_a": "CCOCN=C(C)O", "tautomer_b": "CCOCNC(C)=O", "delta_h_a_to_b_kcal_per_mol": -12.5, "delta_g_a_to_b_kcal_per_mol": -13.0}
{"tautomer_a": "C=CCN=C(O)C[N+](=O)[O-]", "tautomer_b": "C=CCNC(=O)C[N+](=O)[O-]", "delta_h_a_to_b_kcal_per_mol": -13.7, "delta_g_a_to_b_kcal_per_mol": -14.3}
{"tautomer_a": "C=CCN=C(O)C=[N+]([O-])O", "tautomer_b": "C=CCNC(=O)C[N+](=O)[O-]", "delta_h_a_to_b_kcal_per_mol": -19.3, "delta_g_a_to_b_kcal_per_mol": -20.2}
{"tautomer_a": "C=CCNC(=O)C=[N+]([O-])O", "tautomer_b": "C=CCNC(=O)C[N+](=O)[O-]", "delta_h_a_to_b_kcal_per_mol": -6.1, "delta_g_a_to_b_kcal_per_mol": -7.0}
{"tautomer_a": "C=CCNC(O)=C=[N+]([O-])O", "tautomer_b": "C=CCNC(=O)C[N+](=O)[O-]", "delta_h_a_to_b_kcal_per_mol": -49.3, "delta_g_a_to_b_kcal_per_mol": -50.1}
{"tautomer_a": "COC(N)=C(O)NCc1ccccc1", "tautomer_b": "COC(N)C(=O)NCc1ccccc1", "delta_h_a_to_b_kcal_per_mol": -26.6, "delta_g_a_to_b_kcal_per_mol": -27.3}
{"tautomer_a": "COC(N)C(O)=NCc1ccccc1", "tautomer_b": "COC(N)C(=O)NCc1ccccc1", "delta_h_a_to_b_kcal_per_mol": -13.7, "delta_g_a_to_b_kcal_per_mol": -14.5}
{"tautomer_a": "COC(=N)C(O)NCc1ccccc1", "tautomer_b": "COC(N)C(=O)NCc1ccccc1", "delta_h_a_to_b_kcal_per_mol": -13.4, "delta_g_a_to_b_kcal_per_mol": -14.1}
{"tautomer_a": "C=C(O)Oc1c[nH]ccc1=N", "tautomer_b": "CC(=O)Oc1cnccc1N", "delta_h_a_to_b_kcal_per_mol": -36.8, "delta_g_a_to_b_kcal_per_mol": -37.8}
{"tautomer_a": "CC(=O)Oc1c[nH]ccc1=N", "tautomer_b": "CC(=O)Oc1cnccc1N", "delta_h_a_to_b_kcal_per_mol": -16.2, "delta_g_a_to_b_kcal_per_mol": -16.0}
{"tautomer_a": "C=C(O)Oc1cnccc1N", "tautomer_b": "CC(=O)Oc1cnccc1N", "delta_h_a_to_b_kcal_per_mol": -24.2, "delta_g_a_to_b_kcal_per_mol": -24.3}